Calculated geometry (isolated molecules, Å, at the energy minimum)

23
C9H7F3N2O2
H 1.11 -2.79 1.64
H 3.80 0.40 0.74
C 0.27 -1.18 0.48
F -4.49 0.27 -0.48
H -3.00 0.53 -2.58
H -0.72 -1.60 0.41
C 1.79 0.63 -0.03
N 3.60 -1.94 1.96
F -4.74 2.12 -1.55
O 4.69 -1.38 2.05
C 0.52 0.06 -0.12
F -3.55 2.06 0.24
C -2.65 1.10 -1.71
C 2.53 -1.24 1.24
C -0.53 0.77 -0.85
C 1.28 -1.83 1.17
C 2.81 -0.02 0.65
H -0.24 1.74 -1.30
H -2.25 2.06 -2.05
N -1.70 0.30 -0.97
O 3.34 -3.03 2.44
C -3.87 1.38 -0.86
H 1.99 1.59 -0.50
SMILES: O=[N+]([O-])c1ccc(/C=N/CC(F)(F)F)cc1

11
C5H3NO2
C 1.01 0.96 1.05
C 0.69 -1.37 0.60
C 0.26 0.02 0.48
H 1.62 -1.55 1.17
C -0.98 0.36 -0.30
C -0.71 0.59 -1.72
O 0.06 -2.28 0.11
H -1.65 -0.50 -0.21
O 1.67 1.75 1.57
H -1.49 1.23 0.10
N -0.48 0.79 -2.84
SMILES: N#CCC(=C=O)C=O

29
C12H16O
C -0.75 -0.61 -0.91
C 0.48 -4.40 0.41
C -1.52 5.04 1.08
C -0.88 0.85 -1.30
C 2.66 -3.49 0.81
C -0.83 3.26 -0.54
H 0.32 1.64 0.30
H 2.89 -1.40 0.34
H -1.30 5.69 1.92
H 2.12 -5.54 1.17
H -1.40 1.57 0.66
H -1.45 -0.85 -0.10
H -1.87 1.00 -1.72
C -0.68 1.80 -0.13
C -0.60 4.20 0.60
H -0.16 1.06 -2.08
C 0.03 -3.15 -0.04
H -0.21 -5.23 0.42
H 3.68 -3.61 1.13
H -0.97 -1.26 -1.76
H -1.83 3.43 -0.95
H 0.38 4.17 1.05
O 0.58 -0.82 -0.47
H -2.51 5.09 0.65
H -0.11 3.47 -1.34
C 0.91 -2.08 -0.06
C 1.78 -4.57 0.83
H -1.00 -3.04 -0.36
C 2.23 -2.25 0.37
SMILES: C=CCCCCOc1ccccc1